## Isomers of C7H16N4, computed (isolated molecules, 298.15 K, machine-learned potential, ±0.009 eV)

| isomer | ΔH relative to the lowest isomer listed (eV) |
| --- | --- |
| NN[C@H]1C[C@H]2NCC[C@@H]2CN1 | 0.027 |
| NN[C@H]1C[C@@H]2NCC[C@H]2CN1 | 0.053 |
| NN[C@H]1C[C@H]2NCC[C@H]2CN1 | 0.002 |
| NN[C@H]1C[C@@H]2NCC[C@@H]2CN1 | 0.000 |